# Geometry and vibrations of C=C(C)c1nccc([Si](C)(C)C)n1, C10H16N2Si (computed, isolated molecules, Å, at the energy minimum)

29
C=C(C)c1nccc([Si](C)(C)C)n1 C10H16N2Si
H -0.165 3.849 2.181
H -0.653 2.377 3.014
H -0.816 2.922 -1.211
H -1.341 -4.224 -1.360
C 0.124 -2.717 -1.488
C -0.413 -3.901 -1.806
C 1.411 -2.229 -2.080
C -0.592 0.203 0.571
H 2.068 1.111 2.273
H -1.682 3.065 1.755
C 2.022 1.565 1.283
H 0.077 -4.552 -2.515
H 1.797 -2.956 -2.791
H 0.755 3.659 -0.885
N 0.004 -0.631 -0.310
C 0.209 2.714 -0.903
C -1.747 -0.193 1.234
N -1.671 -2.279 0.081
H 2.156 -2.065 -1.301
Si 0.262 1.877 0.761
H 1.273 -1.274 -2.583
H 2.591 2.496 1.311
H 0.664 2.072 -1.657
H -3.148 -1.825 1.429
H 2.507 0.889 0.578
H -2.242 0.452 1.946
C -0.554 -1.826 -0.517
C -0.648 2.880 2.046
C -2.250 -1.459 0.946

Frequencies (harmonic, cm-1): 24, 44, 80, 86, 136, 150, 164, 169, 172, 187, 190, 205, 215, 242, 297, 363, 376, 380, 465, 499, 561, 611, 631, 680, 695, 705, 707, 724, 766, 778, 826, 839, 862, 869, 870, 884, 951, 959, 1002, 1006, 1022, 1072, 1114, 1184, 1204, 1218, 1285, 1287, 1294, 1359, 1380, 1416, 1442, 1456, 1460, 1461, 1465, 1468, 1471, 1479, 1480, 1497, 1582, 1600, 1685, 3026, 3030, 3030, 3044, 3109, 3111, 3111, 3113, 3114, 3119, 3121, 3134, 3157, 3162, 3199, 3257
Zero-point energy: 626 kJ/mol
Entropy at 298.15 K (vibrations below 60 cm^-1 counted as 60): 521.7 J/(mol K)
Rotational constants (GHz): 1.208, 0.441, 0.361